Calculated forces (±0.009 eV/Å), one bond to hydrogen stretched or pressed. Atoms in the order of the SMILES, hydrogens last

molecule	bond	relaxed length (Å)	length (Å)	force on H, away from its neighbour (eV/Å)	energy above the relaxed shape (eV)
COP(=O)(/C=C\C(C)=O)OC	C1–H13	1.08	1.19	-2.68	0.16